**Conformers (computed, isolated molecules, atoms numbered as in the SMILES, hydrogens last, ±0.1 kcal/mol)**

**C=C[C@H](C#N)N/C=C\CF**

conformer: shape, energy above the lowest (kcal/mol)
1: C1-C2-C3-C4 0°; C2-C3-N6-C7 66°; C3-N6-C7-C8 165°; C7-C8-C9-F10 -51°, 0.00
2: C1-C2-C3-C4 2°; C2-C3-N6-C7 -168°; C3-N6-C7-C8 -150°; C7-C8-C9-F10 20°, 0.03
3: C1-C2-C3-C4 2°; C2-C3-N6-C7 -85°; C3-N6-C7-C8 158°; C7-C8-C9-F10 -50°, 0.98
4: C1-C2-C3-C4 -118°; C2-C3-N6-C7 69°; C3-N6-C7-C8 -157°; C7-C8-C9-F10 49°, 1.46
5: C1-C2-C3-C4 1°; C2-C3-N6-C7 -166°; C3-N6-C7-C8 61°; C7-C8-C9-F10 -92°, 2.37

19
C=C[C@H](C#N)N/C=C\CF conformer 1, 0.00 kcal/mol
C 1.273 1.822 2.214
C 1.521 1.225 1.052
C 0.644 1.301 -0.172
C -0.555 2.134 0.073
N -1.506 2.758 0.278
N 0.314 -0.029 -0.653
C -0.485 -0.833 0.153
C -1.099 -1.946 -0.269
C -0.974 -2.448 -1.666
F -1.258 -1.431 -2.596
H 0.387 2.423 2.368
H 1.962 1.722 3.039
H 2.406 0.618 0.911
H 1.211 1.788 -0.968
H 0.049 -0.052 -1.626
H -0.569 -0.512 1.183
H -1.698 -2.504 0.433
H 0.043 -2.775 -1.889
H -1.667 -3.261 -1.864

19
C=C[C@H](C#N)N/C=C\CF conformer 2, 0.03 kcal/mol
C 3.276 0.481 -0.423
C 2.081 0.960 -0.755
C 0.890 1.029 0.162
C 1.219 0.546 1.522
N 1.454 0.141 2.580
N -0.224 0.312 -0.428
C -1.472 0.495 0.165
C -2.485 -0.377 0.220
C -2.505 -1.778 -0.291
F -1.217 -2.286 -0.465
H 4.079 0.463 -1.145
H 3.482 0.103 0.569
H 1.883 1.329 -1.753
H 0.586 2.075 0.264
H -0.009 -0.655 -0.621
H -1.615 1.484 0.583
H -3.409 -0.033 0.664
H -3.002 -1.852 -1.259
H -3.012 -2.436 0.413

19
C=C[C@H](C#N)N/C=C\CF conformer 3, 0.98 kcal/mol
C 1.989 1.413 -1.894
C 0.868 0.757 -1.607
C -0.217 1.246 -0.680
C 0.089 2.584 -0.145
N 0.358 3.630 0.263
N -0.467 0.328 0.419
C -1.332 -0.731 0.193
C -1.360 -1.871 0.897
C -0.422 -2.147 2.021
F 0.907 -1.901 1.636
H 2.192 2.394 -1.486
H 2.728 0.978 -2.549
H 0.681 -0.229 -2.016
H -1.153 1.337 -1.236
H 0.374 0.071 0.915
H -2.050 -0.565 -0.600
H -2.106 -2.610 0.650
H -0.606 -1.499 2.879
H -0.474 -3.185 2.340

19
C=C[C@H](C#N)N/C=C\CF conformer 4, 1.46 kcal/mol
C -2.236 -1.654 1.328
C -1.355 -0.659 1.285
C 0.130 -0.895 1.174
C 0.823 -0.350 2.356
N 1.333 0.094 3.293
N 0.723 -0.339 -0.036
C 0.798 1.042 -0.163
C 0.882 1.698 -1.329
C 0.889 1.010 -2.649
F -0.157 0.074 -2.737
H -3.298 -1.463 1.378
H -1.915 -2.687 1.317
H -1.674 0.376 1.294
H 0.315 -1.970 1.166
H 0.360 -0.793 -0.862
H 0.839 1.586 0.772
H 0.980 2.772 -1.308
H 1.807 0.442 -2.810
H 0.756 1.712 -3.468

**CC(=O)/N=C/NC(C)=O**

1: C1-C2-N4-C5 -152°; N4-C5-N6-C7 -177°; C5-N6-C7-C8 179°, 0.00
2: C1-C2-N4-C5 -163°; N4-C5-N6-C7 -179°; C5-N6-C7-C8 -1°, 0.20
3: C1-C2-N4-C5 -180°; N4-C5-N6-C7 -180°; C5-N6-C7-C8 0°, 0.27
4: C1-C2-N4-C5 -179°; N4-C5-N6-C7 -180°; C5-N6-C7-C8 -179°, 0.55
5: C1-C2-N4-C5 -179°; N4-C5-N6-C7 0°; C5-N6-C7-C8 0°, 1.98

17
CC(=O)/N=C/NC(C)=O conformer 1, 0.00 kcal/mol
C -1.891 1.991 -2.355
C -0.588 1.359 -1.970
O 0.472 1.643 -2.479
N -0.734 0.353 -0.978
C 0.296 0.187 -0.242
N 0.304 -0.790 0.714
C 1.363 -0.989 1.593
C 1.140 -2.109 2.572
O 2.356 -0.303 1.560
H -2.406 2.352 -1.467
H -2.528 1.233 -2.809
H -1.719 2.802 -3.055
H 1.204 0.780 -0.305
H -0.516 -1.371 0.773
H 0.345 -1.838 3.266
H 2.057 -2.278 3.125
H 0.844 -3.021 2.057

17
CC(=O)/N=C/NC(C)=O conformer 2, 0.20 kcal/mol
C 1.063 -2.455 2.215
C 1.143 -1.431 1.125
O 2.030 -1.398 0.301
N 0.080 -0.487 1.183
C -0.084 0.171 0.098
N -1.033 1.140 0.013
C -1.349 1.918 -1.098
C -0.552 1.683 -2.351
O -2.233 2.737 -1.012
H 1.088 -1.951 3.180
H 1.886 -3.157 2.130
H 0.108 -2.975 2.153
H 0.515 -0.009 -0.792
H -1.582 1.322 0.841
H 0.505 1.879 -2.183
H -0.656 0.654 -2.693
H -0.930 2.357 -3.111

17
CC(=O)/N=C/NC(C)=O conformer 3, 0.27 kcal/mol
C 2.422 -2.057 -1.447
C 1.241 -1.622 -0.637
O 0.570 -2.382 0.026
N 1.004 -0.220 -0.737
C 0.003 0.181 -0.045
N -0.347 1.494 -0.035
C -1.399 2.081 0.663
C -2.258 1.176 1.501
O -1.576 3.272 0.569
H 3.304 -1.513 -1.112
H 2.574 -3.126 -1.349
H 2.261 -1.786 -2.490
H -0.600 -0.495 0.555
H 0.214 2.126 -0.589
H -1.666 0.684 2.272
H -3.026 1.784 1.965
H -2.723 0.404 0.890

17
CC(=O)/N=C/NC(C)=O conformer 4, 0.55 kcal/mol
C -0.699 -3.578 0.320
C 0.114 -2.447 -0.229
O 1.064 -2.601 -0.961
N -0.363 -1.175 0.214
C 0.300 -0.181 -0.242
N -0.060 1.089 0.108
C 0.606 2.222 -0.346
C 0.061 3.528 0.167
O 1.555 2.149 -1.089
H -1.737 -3.455 0.013
H -0.683 -3.537 1.408
H -0.309 -4.527 -0.031
H 1.155 -0.259 -0.907
H -0.852 1.180 0.723
H -0.854 3.415 0.743
H -0.119 4.182 -0.681
H 0.821 3.993 0.791

**CC(=O)/N=C\NC(C)=O**

1: C1-C2-N4-C5 178°; N4-C5-N6-C7 -179°; C5-N6-C7-C8 -179°; hydrogen bond N6-H···O3 1.86 Å, 0.00
2: C1-C2-N4-C5 180°; N4-C5-N6-C7 -180°; C5-N6-C7-C8 0°; hydrogen bond N6-H···O3 1.88 Å, 2.43

17
CC(=O)/N=C\NC(C)=O conformer 1, 0.00 kcal/mol
C -3.082 1.393 -0.571
C -1.775 0.747 -0.226
O -1.511 0.392 0.915
N -0.929 0.609 -1.339
C 0.247 0.104 -1.176
N 0.807 -0.336 -0.018
C 2.107 -0.846 0.030
C 2.526 -1.299 1.398
O 2.804 -0.911 -0.954
H -3.703 1.484 0.313
H -3.584 0.798 -1.333
H -2.891 2.371 -1.009
H 0.897 0.004 -2.038
H 0.221 -0.270 0.807
H 2.382 -0.501 2.125
H 3.569 -1.593 1.370
H 1.914 -2.147 1.707

17
CC(=O)/N=C\NC(C)=O conformer 2, 2.43 kcal/mol
C 0.069 2.376 2.497
C -0.322 1.400 1.430
O -1.488 1.217 1.114
N 0.786 0.748 0.861
C 0.594 -0.124 -0.071
N -0.582 -0.526 -0.615
C -0.738 -1.479 -1.624
C 0.504 -2.128 -2.172
O -1.848 -1.744 -2.016
H 0.732 3.126 2.069
H -0.812 2.845 2.919
H 0.635 1.857 3.269
H 1.475 -0.603 -0.481
H -1.420 -0.088 -0.245
H 1.174 -1.388 -2.605
H 0.196 -2.830 -2.938
H 1.044 -2.660 -1.390

**NC(=O)[C@H]1CC[C@H](/C=C\C(=O)O)c2ncnnc21**

1: H19-N1-C2-O3 -162°; N1-C2-C4-C5 177°; C6-C7-C8-C9 85°; C8-C9-C10-O11 -8°; C9-C10-O12-H29 180°; hydrogen bond N1-H···N17 2.06 Å, 0.00
2: H19-N1-C2-O3 -160°; N1-C2-C4-C5 180°; C6-C7-C8-C9 -75°; C8-C9-C10-O11 8°; C9-C10-O12-H29 -180°; hydrogen bond N1-H···N17 2.02 Å, 0.89
3: H19-N1-C2-O3 -10°; N1-C2-C4-C5 175°; C6-C7-C8-C9 88°; C8-C9-C10-O11 173°; C9-C10-O12-H29 180°; hydrogen bond N1-H···N17 2.07 Å, 1.85

**NC(=O)[C@H]1CC[C@@H](/C=C/C(=O)O)c2ncnnc21**

1: H19-N1-C2-O3 -171°; N1-C2-C4-C5 177°; C6-C7-C8-C9 -110°; C8-C9-C10-O11 -1°; C9-C10-O12-H29 -180°; hydrogen bond N1-H···N17 2.18 Å, 0.00
2: H19-N1-C2-O3 -6°; N1-C2-C4-C5 179°; C6-C7-C8-C9 -3°; C8-C9-C10-O11 1°; C9-C10-O12-H29 180°; hydrogen bond N1-H···N17 2.17 Å, 0.01
3: H19-N1-C2-O3 -171°; N1-C2-C4-C5 177°; C6-C7-C8-C9 -111°; C8-C9-C10-O11 178°; C9-C10-O12-H29 179°; hydrogen bond N1-H···N17 2.18 Å, 0.19
4: H19-N1-C2-O3 -11°; N1-C2-C4-C5 177°; C6-C7-C8-C9 -7°; C8-C9-C10-O11 1°; C9-C10-O12-H29 180°; hydrogen bond N1-H···N17 2.06 Å, 1.94

**CS[C@H]1CNC[C@]2(F)OC[C@@H]([C@H](C)N)[C@H](NC(C)=O)[C@@H]12**

1: C1-S2-C3-C4 79°; C10-C11-C12-C13 -156°; C11-C12-N14-H37 68°; C11-C15-N16-C17 -64°; C15-N16-C17-C18 -176°; S2 on C3 axial; F8 on C7 axial; O9 on C7 equatorial; C15 on C20 equatorial; C6 on C7 equatorial; F8 on C7 axial; C12 on C11 equatorial; N16 on C15 equatorial; C3 on C20 equatorial, 0.00
2: C1-S2-C3-C4 84°; C10-C11-C12-C13 -48°; C11-C12-N14-H37 -68°; C11-C15-N16-C17 -73°; C15-N16-C17-C18 32°; S2 on C3 axial; F8 on C7 axial; O9 on C7 equatorial; C15 on C20 equatorial; C6 on C7 equatorial; F8 on C7 axial; C12 on C11 equatorial; N16 on C15 equatorial; C3 on C20 equatorial, 3.19
3: C1-S2-C3-C4 95°; C10-C11-C12-C13 -171°; C11-C12-N14-H37 -78°; C11-C15-N16-C17 133°; C15-N16-C17-C18 -180°; S2 on C3 axial; F8 on C7 axial; O9 on C7 equatorial; C15 on C20 equatorial; C6 on C7 equatorial; F8 on C7 axial; C12 on C11 equatorial; N16 on C15 equatorial; C3 on C20 equatorial, 3.28
4: C1-S2-C3-C4 85°; C10-C11-C12-C13 61°; C11-C12-N14-H37 -63°; C11-C15-N16-C17 -66°; C15-N16-C17-C18 23°; S2 on C3 axial; F8 on C7 axial; O9 on C7 equatorial; C15 on C20 equatorial; C6 on C7 equatorial; F8 on C7 axial; C12 on C11 equatorial; N16 on C15 equatorial; C3 on C20 equatorial, 3.46
5: C1-S2-C3-C4 -43°; C10-C11-C12-C13 -155°; C11-C12-N14-H37 68°; C11-C15-N16-C17 -65°; C15-N16-C17-C18 -173°; S2 on C3 axial; F8 on C7 axial; O9 on C7 equatorial; C15 on C20 equatorial; C6 on C7 equatorial; F8 on C7 axial; C12 on C11 equatorial; N16 on C15 equatorial; C3 on C20 equatorial, 4.03